# Calculated reaction energies (isolated molecules, 298.15 K, from a machine-learned potential, ±0.03 eV)

reaction: type | ΔH (eV)
COOC(=O)CC(C)C + ClCl ⇌ CC(C)CC(=O)OOCCl + Cl: chlorination of a saturated carbon | -1.290
COOC(=O)CC(C)C + [H][H] ⇌ CC(C)CC(=O)O + CO: reduction of the peroxide with hydrogen | -3.181
COOC(=O)CC(C)C + C ⇌ CCC(C)C + COOC=O: exchange of groups with methane | 0.479
COOC(=O)CC(C)C + ClCl ⇌ COOC(=O)C(Cl)C(C)C + Cl: chlorination of a saturated carbon | -1.109